**Vibrations, computed (gas phase, harmonic)**

**Cc1ccc([C@H](C(N)=O)c2ccccc2)cc1, C15H15NO**

Harmonic vibrations (cm^-1): 21, 27, 39, 52, 54, 81, 131, 173, 211, 263, 299, 332, 348, 352, 377, 408, 414, 484, 511, 522, 578, 597, 625, 638, 655, 709, 723, 737, 754, 801, 824, 857, 858, 862, 896, 923, 940, 971, 987, 991, 1005, 1010, 1020, 1040, 1052, 1065, 1102, 1110, 1132, 1173, 1201, 1205, 1206, 1214, 1244, 1279, 1290, 1323, 1333, 1352, 1362, 1370, 1418, 1442, 1486, 1497, 1501, 1534, 1552, 1618, 1622, 1632, 1653, 1663, 1765, 3040, 3065, 3107, 3128, 3165, 3170, 3170, 3180, 3182, 3187, 3189, 3197, 3208, 3591, 3727
Zero-point energy: 165.6 kcal/mol
Entropy at 298.15 K (vibrations below 60 cm^-1 counted as 60): 527.5 J/(mol K)
Rotational constants (GHz): 0.744, 0.318, 0.259

**Cc1ccc([C@H](CF)c2ccccc2)cc1, C15H15F**

Harmonic vibrations (cm^-1): 17, 27, 35, 53, 87, 123, 169, 206, 229, 272, 285, 350, 365, 408, 414, 450, 482, 539, 564, 612, 628, 653, 709, 731, 743, 797, 799, 830, 854, 858, 872, 930, 962, 987, 987, 1004, 1005, 1017, 1022, 1040, 1050, 1058, 1065, 1095, 1125, 1133, 1173, 1202, 1208, 1211, 1227, 1242, 1260, 1272, 1326, 1328, 1347, 1362, 1377, 1417, 1418, 1443, 1485, 1496, 1502, 1519, 1536, 1553, 1622, 1632, 1654, 1664, 3035, 3039, 3056, 3106, 3114, 3127, 3164, 3168, 3169, 3181, 3182, 3184, 3192, 3203, 3210
Zero-point energy: 161.9 kcal/mol
Entropy at 298.15 K (vibrations below 60 cm^-1 counted as 60): 504.0 J/(mol K)
Rotational constants (GHz): 0.875, 0.323, 0.267

**Cc1ccc([C@H](Cl)c2ccccc2)cc1, C14H13Cl**

Harmonic vibrations (cm^-1): 15, 21, 40, 50, 105, 155, 169, 245, 263, 309, 330, 377, 408, 411, 490, 511, 550, 619, 625, 645, 706, 722, 747, 770, 806, 816, 852, 856, 862, 874, 936, 966, 987, 988, 1007, 1010, 1019, 1040, 1050, 1065, 1102, 1134, 1173, 1200, 1202, 1210, 1220, 1241, 1250, 1296, 1326, 1339, 1349, 1374, 1418, 1440, 1490, 1497, 1501, 1532, 1554, 1623, 1635, 1651, 1665, 3039, 3095, 3106, 3129, 3164, 3172, 3174, 3182, 3182, 3191, 3199, 3203, 3209
Zero-point energy: 142.8 kcal/mol
Entropy at 298.15 K (vibrations below 60 cm^-1 counted as 60): 487.7 J/(mol K)
Rotational constants (GHz): 0.924, 0.324, 0.280

**Cc1ccc([C@H](c2ccccc2)S(C)(=O)=O)cc1, C15H16O2S**

Harmonic vibrations (cm^-1): 23, 25, 39, 58, 71, 81, 125, 164, 192, 218, 239, 253, 264, 272, 338, 355, 361, 408, 418, 465, 490, 504, 551, 558, 625, 633, 648, 705, 727, 735, 770, 786, 800, 822, 854, 862, 873, 889, 934, 969, 972, 983, 987, 1004, 1007, 1011, 1020, 1042, 1053, 1065, 1107, 1136, 1174, 1175, 1195, 1206, 1210, 1212, 1232, 1247, 1289, 1322, 1338, 1348, 1357, 1370, 1377, 1419, 1446, 1458, 1463, 1488, 1497, 1501, 1533, 1554, 1619, 1634, 1651, 1664, 3040, 3061, 3063, 3108, 3129, 3166, 3166, 3175, 3181, 3182, 3184, 3190, 3198, 3205, 3208, 3215
Zero-point energy: 172.9 kcal/mol
Entropy at 298.15 K (vibrations below 60 cm^-1 counted as 60): 552.9 J/(mol K)
Rotational constants (GHz): 0.569, 0.286, 0.223

**Cc1ccc([C@H](c2ccccc2)[S@](C)=O)cc1, C15H16OS**

Harmonic vibrations (cm^-1): 19, 32, 42, 59, 72, 91, 123, 165, 201, 220, 255, 264, 277, 322, 343, 361, 373, 411, 418, 492, 512, 549, 622, 627, 646, 692, 709, 719, 739, 778, 794, 817, 856, 859, 864, 882, 934, 953, 968, 973, 988, 992, 1007, 1010, 1019, 1040, 1053, 1065, 1106, 1107, 1132, 1172, 1174, 1203, 1206, 1209, 1229, 1245, 1293, 1320, 1329, 1337, 1355, 1375, 1419, 1444, 1456, 1469, 1486, 1497, 1502, 1532, 1554, 1619, 1630, 1651, 1664, 3040, 3044, 3046, 3107, 3130, 3149, 3163, 3169, 3172, 3181, 3185, 3189, 3191, 3201, 3208, 3212
Zero-point energy: 169.1 kcal/mol
Entropy at 298.15 K (vibrations below 60 cm^-1 counted as 60): 542.2 J/(mol K)
Rotational constants (GHz): 0.656, 0.295, 0.228